Conformers, computed (isolated molecules, atoms numbered as in the SMILES, hydrogens last, ±0.4 kJ/mol)

C[C@@H](CNNC(=O)O)/C(=N/O)[C@]1(C)[C@@](S)(Cl)C[C@@H](C(N)=O)[C@]1(F)S:

conformer: shape, ΔE (kJ/mol)
- 1: C1-C2-C3-N4 -69°; C2-C3-N4-N5 -68°; C3-N4-N5-C6 99°; N4-N5-C6-O7 -11°; N5-C6-O8-H33 179°, 0.0
- 2: C1-C2-C3-N4 -69°; C2-C3-N4-N5 -74°; C3-N4-N5-C6 -67°; N4-N5-C6-O7 172°; N5-C6-O8-H33 -178°, 13.1
- 3: C1-C2-C3-N4 -96°; C2-C3-N4-N5 46°; C3-N4-N5-C6 -104°; N4-N5-C6-O7 12°; N5-C6-O8-H33 -179°, 17.1
- 4: C1-C2-C3-N4 62°; C2-C3-N4-N5 -171°; C3-N4-N5-C6 83°; N4-N5-C6-O7 -9°; N5-C6-O8-H33 180°, 34.5

C[C@@H](CNNC(=O)O)/C(=N/O)[C@]1(C)[C@](S)(Cl)C[C@H](C(N)=O)[C@@]1(F)S:

- 1: C1-C2-C3-N4 -74°; C2-C3-N4-N5 -178°; C3-N4-N5-C6 79°; N4-N5-C6-O7 -7°; N5-C6-O8-H33 180°, 0.0
- 2: C1-C2-C3-N4 56°; C2-C3-N4-N5 162°; C3-N4-N5-C6 -78°; N4-N5-C6-O7 7°; N5-C6-O8-H33 -180°; hydrogen bond N4-H···N10 2.17 Å, 3.9
- 3: C1-C2-C3-N4 -177°; C2-C3-N4-N5 -101°; C3-N4-N5-C6 106°; N4-N5-C6-O7 -157°; N5-C6-O8-H33 -11°; hydrogen bond O11-H···O7 2.27 Å, 7.5
- 4: C1-C2-C3-N4 -71°; C2-C3-N4-N5 -163°; C3-N4-N5-C6 80°; N4-N5-C6-O7 -7°; N5-C6-O8-H33 180°, 10.0
- 5: C1-C2-C3-N4 179°; C2-C3-N4-N5 179°; C3-N4-N5-C6 91°; N4-N5-C6-O7 -10°; N5-C6-O8-H33 180°, 17.7

C[C@@H](CNO)[C@@H]1C[C@H]1C(F)(F)F:

- 1: C1-C2-C3-N4 -179°; C2-C3-N4-O5 54°; C3-N4-O5-H20 125°; C1-C2-C6-C7 151°; C7-C8-C9-F10 154°, 0.0
- 2: C1-C2-C3-N4 -61°; C2-C3-N4-O5 -54°; C3-N4-O5-H20 -126°; C1-C2-C6-C7 153°; C7-C8-C9-F10 -86°, 4.1
- 3: C1-C2-C3-N4 -175°; C2-C3-N4-O5 -174°; C3-N4-O5-H20 -124°; C1-C2-C6-C7 149°; C7-C8-C9-F10 -86°, 4.7
- 4: C1-C2-C3-N4 -177°; C2-C3-N4-O5 75°; C3-N4-O5-H20 -131°; C1-C2-C6-C7 148°; C7-C8-C9-F10 154°, 5.8
- 5: C1-C2-C3-N4 -63°; C2-C3-N4-O5 -173°; C3-N4-O5-H20 -124°; C1-C2-C6-C7 152°; C7-C8-C9-F10 35°, 7.7